Computed electron affinities of radicals (gas phase, 298.15 K, machine-learned potential, ±1.9 kJ/mol):

radical,anion,electron affinity (kJ/mol)
[C]#CC(CO)CCCl,[C-]#CC(CO)CCCl,338.0
C#CC(C[O])CCCl,C#CC(C[O-])CCCl,232.9
[C]#CCCC(Cl)CO,[C-]#CCCC(Cl)CO,311.0
C#CCCC(Cl)C[O],C#CCCC(Cl)C[O-],239.0
C=CCCC([NH])CC=C,C=CCCC([NH-])CC=C,110.1